Bond dissociation enthalpies (calculated, isolated molecules, 298.15 K, ±2 kJ/mol)

CSc1nc(Br)c[nH]1

bond: radicals formed; bond dissociation enthalpy (kJ/mol)
C-H: CSc1nc(Br)[c][nH]1 + hydrogen atom ([H]); 511
C-H: [CH2]Sc1nc(Br)c[nH]1 + hydrogen atom ([H]); 401
C-S: C[S] + Brc1c[nH][c]n1; 387
C-Br: CSc1n[c]c[nH]1 + bromine atom ([Br]); 357
N-H: CSC1=NC(Br)=C[N]1 + hydrogen atom ([H]); 351
C-S: methyl radical ([CH3]) + [S]c1nc(Br)c[nH]1; 269

C=Cc1ccc(CN)[nH]1

C-C: vinyl radical ([CH]=C) + NCc1cc[c][nH]1; 524
C-H: C=Cc1c[c]c(CN)[nH]1 + hydrogen atom ([H]); 499
C-H: C=Cc1[c]cc(CN)[nH]1 + hydrogen atom ([H]); 499
C-H: [CH]=Cc1ccc(CN)[nH]1 + hydrogen atom ([H]); 465
C-C: C=Cc1cc[c][nH]1 + [CH2]N; 438
C-H: C=[C]c1ccc(CN)[nH]1 + hydrogen atom ([H]); 434
N-H: C=Cc1ccc(C[NH])[nH]1 + hydrogen atom ([H]); 420
N-H: C=CC1=CC=C(CN)[N]1 + hydrogen atom ([H]); 370
C-H: C=Cc1ccc([CH]N)[nH]1 + hydrogen atom ([H]); 338
C-N: [CH2]c1ccc(C=C)[nH]1 + amino radical ([NH2]); 293

C=CCNC(=O)c1cccc(C#N)c1

C-C: C=CCNC(=O)c1c[c]ccc1 + [C]#N; 557
C-H: C=CCNC(=O)c1cc[c]c(C#N)c1 + hydrogen atom ([H]); 480
C-H: C=CCNC(=O)c1c[c]cc(C#N)c1 + hydrogen atom ([H]); 475
C-H: C=CCNC(=O)c1[c]c(C#N)ccc1 + hydrogen atom ([H]); 471
C-H: C=CCNC(=O)c1[c]ccc(C#N)c1 + hydrogen atom ([H]); 467
C-H: [CH]=CCNC(=O)c1cccc(C#N)c1 + hydrogen atom ([H]); 465
C-H: C=[C]CNC(=O)c1cccc(C#N)c1 + hydrogen atom ([H]); 458
N-H: C=CC[N]C(=O)c1cccc(C#N)c1 + hydrogen atom ([H]); 448
C-C: C=CCN[C]=O + N#Cc1c[c]ccc1; 423
C-N: C=CC[NH] + N#Cc1cccc([C]=O)c1; 409
C-C: vinyl radical ([CH]=C) + [CH2]NC(=O)c1cccc(C#N)c1; 392
C-N: allyl radical ([CH2]C=C) + N#Cc1cccc(C([NH])=O)c1; 336
C-H: C=C[CH]NC(=O)c1cccc(C#N)c1 + hydrogen atom ([H]); 333

CC(=O)OCC#N

C-C: [CH2]OC(C)=O + [C]#N; 478
C-O: acetyl radical (C[C]=O) + N#CC[O]; 420
C-H: [CH2]C(=O)OCC#N + hydrogen atom ([H]); 413
C-C: methyl radical ([CH3]) + N#CCO[C]=O; 404
C-H: CC(=O)O[CH]C#N + hydrogen atom ([H]); 378
C-O: CC([O])=O + [CH2]C#N; 319

N#Cc1ccc2ccc(C=O)nc2c1

C-C: [C]#N + O=Cc1ccc2cc[c]cc2n1; 554
C-H: N#Cc1[c]c2nc(C=O)ccc2cc1 + hydrogen atom ([H]); 489
C-H: N#Cc1ccc2c[c]c(C=O)nc2c1 + hydrogen atom ([H]); 484
C-H: N#Cc1[c]cc2ccc(C=O)nc2c1 + hydrogen atom ([H]); 481
C-H: N#Cc1c[c]c2ccc(C=O)nc2c1 + hydrogen atom ([H]); 476
C-H: N#Cc1ccc2[c]cc(C=O)nc2c1 + hydrogen atom ([H]); 473
C-H: N#Cc1ccc2ccc([C]=O)nc2c1 + hydrogen atom ([H]); 392
C-C: N#Cc1ccc2cc[c]nc2c1 + formyl radical ([CH]=O); 389

CC(C)CCCCCC=O

C-H: [CH2]C(C)CCCCCC=O + hydrogen atom ([H]); 425
C-H: CC(C)CCC[CH]CC=O + hydrogen atom ([H]); 416
C-H: CC(C)CC[CH]CCC=O + hydrogen atom ([H]); 413
C-H: CC(C)[CH]CCCCC=O + hydrogen atom ([H]); 412
C-H: CC(C)C[CH]CCCC=O + hydrogen atom ([H]); 411
C-H: C[C](C)CCCCCC=O + hydrogen atom ([H]); 405
C-H: CC(C)CCCC[CH]C=O + hydrogen atom ([H]); 379
C-H: CC(C)CCCCC[C]=O + hydrogen atom ([H]); 372
C-C: [CH2]CCC(C)C + [CH2]CC=O; 371
C-C: [CH2]C(C)C + [CH2]CCCC=O; 371
C-C: [CH2]CC(C)C + [CH2]CCC=O; 371
C-C: methyl radical ([CH3]) + C[CH]CCCCCC=O; 367
C-C: isopropyl radical (C[CH]C) + [CH2]CCCCC=O; 364
C-C: [CH2]CCCCC(C)C + formyl radical ([CH]=O); 350
C-C: [CH2]CCCC(C)C + [CH2]C=O; 345